Calculated positions (Å), relaxed molecules. Atoms in the order of the SMILES, hydrogens last

C=C(C#N)CO/C=C/[C@H]1CO1

atom x y z
C1 -0.951 -1.202 1.820
C2 -1.845 -0.919 0.870
C3 -3.125 -0.363 1.205
N4 -4.170 0.089 1.421
C5 -1.630 -1.164 -0.605
O6 -0.327 -1.600 -0.906
C7 0.639 -0.646 -1.007
C8 0.526 0.659 -0.758
C9 1.685 1.565 -0.926
C10 2.796 1.586 0.031
O11 2.932 0.955 -1.246
H12 -1.170 -1.020 2.860
H13 0.007 -1.619 1.551
H14 -1.876 -0.264 -1.175
H15 -2.299 -1.958 -0.934
H16 1.575 -1.076 -1.333
H17 -0.397 1.109 -0.419
H18 1.492 2.480 -1.477
H19 3.383 2.485 0.160
H20 2.760 0.903 0.871

C[S@](=O)C(=O)CC(=O)C1CC1

atom x y z
C1 -2.954 0.167 -0.952
S2 -2.358 0.907 0.575
O3 -1.171 1.749 0.271
C4 -1.716 -0.693 1.266
O5 -2.469 -1.597 1.483
C6 -0.241 -0.646 1.557
C7 0.528 -0.558 0.247
O8 0.038 -0.999 -0.773
C9 1.868 0.057 0.293
C10 2.161 1.052 -0.816
C11 2.819 -0.278 -0.832
H12 -2.099 -0.214 -1.505
H13 -3.469 0.953 -1.498
H14 -3.645 -0.631 -0.685
H15 -0.012 0.219 2.179
H16 0.040 -1.560 2.081
H17 2.272 0.270 1.270
H18 1.347 1.225 -1.501
H19 2.742 1.917 -0.538
H20 2.452 -1.004 -1.542
H21 3.865 -0.341 -0.577